**Enthalpies of homolysis (computed, isolated molecules, 298.15 K, machine-learned potential, ±0.5 kcal/mol)**

COC1C=CC=C1

bond: radicals formed, enthalpy of homolysis (kcal/mol)
- C-H: COC1[C]=CC=C1 + hydrogen atom ([H]), 116.3
- C-H: COC1C=[C]C=C1 + hydrogen atom ([H]), 114.8
- C-H: [CH2]OC1C=CC=C1 + hydrogen atom ([H]), 96.4
- C-O: methyl radical ([CH3]) + [O]C1C=CC=C1, 83.9
- C-H: CO[C]1C=CC=C1 + hydrogen atom ([H]), 69.3
- C-O: methoxy radical (C[O]) + [CH]1C=CC=C1, 64.0

COCC1C=CC=C1

- C-H: COCC1[C]=CC=C1 + hydrogen atom ([H]), 116.8
- C-H: COCC1C=[C]C=C1 + hydrogen atom ([H]), 115.3
- C-H: [CH2]OCC1C=CC=C1 + hydrogen atom ([H]), 96.4
- C-H: CO[CH]C1C=CC=C1 + hydrogen atom ([H]), 95.4
- C-O: methoxy radical (C[O]) + [CH2]C1C=CC=C1, 86.5
- C-O: methyl radical ([CH3]) + [O]CC1C=CC=C1, 83.8
- C-H: COC[C]1C=CC=C1 + hydrogen atom ([H]), 80.7
- C-C: [CH2]OC + [CH]1C=CC=C1, 68.2

CS(=O)(=O)C1C=CC=C1

- C-H: CS(=O)(=O)C1[C]=CC=C1 + hydrogen atom ([H]), 118.3
- C-H: CS(=O)(=O)C1C=[C]C=C1 + hydrogen atom ([H]), 116.1
- C-H: [CH2]S(=O)(=O)C1C=CC=C1 + hydrogen atom ([H]), 104.4
- C-H: CS(=O)(=O)[C]1C=CC=C1 + hydrogen atom ([H]), 83.8
- C-S: methyl radical ([CH3]) + O=[S](=O)C1C=CC=C1, 73.0
- C-S: C[S](=O)=O + [CH]1C=CC=C1, 54.5